Acidities (computed, gas phase, 298.15 K, machine-learned potential, ±2 kJ/mol)

CCc1cc(OC(C)=O)ccc1C#N

ion formed: atom | deprotonation enthalpy (kJ/mol)
- [CH2-]C(=O)Oc1ccc(C#N)c(CC)c1: C | 1473.4

CN(C)COC(=O)CO

- CN(C)COC(=O)C[O-]: O | 1552.9
- CN(C)COC(=O)[CH-]O: C | 1556.7

CSCC(C)CC#N

- CSCC(C)[CH-]C#N: C | 1545.3

CSC1CC(=O)N(C(C)(C)C)C1

- CSC1[CH-]C(=O)N(C(C)(C)C)C1: C | 1527.6

C=CC(=O)CCC(=O)CO

- C=CC(=O)[CH-]CC(=O)CO: C | 1447.5
- C=CC(=O)CCC(=O)[CH-]O: C | 1484.2
- C=CC(=O)C[CH-]C(=O)CO: C | 1484.4
- C=CC(=O)CCC(=O)C[O-]: O | 1528.6